## Bond strengths, calculated (gas phase, 298.15 K, machine-learned potential, ±0.02 eV)

### C=CC(O)C(C)(C1CC(C#N)C1)n1cccn1

| bond | radicals formed | bond dissociation enthalpy (eV) |
| --- | --- | --- |
| C-C | C=CC(O)C(C)(C1C[CH]C1)n1cccn1 + [C]#N | 5.322 |
| C-H | C=CC(O)C(C)(C1CC(C#N)C1)n1c[c]cn1 + [H] | 5.250 |
| C-H | C=CC(O)C(C)(C1CC(C#N)C1)n1[c]ccn1 + [H] | 5.158 |
| C-H | C=CC(O)C(C)(C1CC(C#N)C1)n1cc[c]n1 + [H] | 5.117 |
| C-H | [CH]=CC(O)C(C)(C1CC(C#N)C1)n1cccn1 + [H] | 4.825 |
| C-H | C=[C]C(O)C(C)(C1CC(C#N)C1)n1cccn1 + [H] | 4.747 |
| O-H | C=CC([O])C(C)(C1CC(C#N)C1)n1cccn1 + [H] | 4.668 |
| C-H | [CH2]C(C(O)C=C)(C1CC(C#N)C1)n1cccn1 + [H] | 4.444 |
| C-H | C=CC(O)C(C)(C1[CH]C(C#N)C1)n1cccn1 + [H] | 4.414 |
| C-H | C=CC(O)C(C)([C]1CC(C#N)C1)n1cccn1 + [H] | 4.312 |
| C-N | C=CC(O)[C](C)C1CC(C#N)C1 + C1=C[N]N=C1 | 4.218 |
| C-C | [CH]=C + CC([CH]O)(C1CC(C#N)C1)n1cccn1 | 4.159 |
| C-H | C=CC(O)C(C)(C1C[C](C#N)C1)n1cccn1 + [H] | 4.016 |
| C-C | C=CC(O)[C](C1CC(C#N)C1)n1cccn1 + [CH3] | 3.797 |
| C-O | C=C[CH]C(C)(C1CC(C#N)C1)n1cccn1 + [OH] | 3.711 |
| C-C | C=CC(O)[C](C)n1cccn1 + N#CC1C[CH]C1 | 3.708 |
| C-H | C=C[C](O)C(C)(C1CC(C#N)C1)n1cccn1 + [H] | 3.509 |
| C-C | C=C[CH]O + C[C](C1CC(C#N)C1)n1cccn1 | 2.867 |

### C=COC(C=CC(=O)O)CC#N

| bond | radicals formed | bond dissociation enthalpy (eV) |
| --- | --- | --- |
| C-C | [CH2]C(C=CC(=O)O)OC=C + [C]#N | 5.229 |
| C-H | [CH]=COC(C=CC(=O)O)CC#N + [H] | 4.895 |
| C-H | C=COC(C=[C]C(=O)O)CC#N + [H] | 4.829 |
| C-H | C=COC([C]=CC(=O)O)CC#N + [H] | 4.804 |
| O-H | C=COC(C=CC([O])=O)CC#N + [H] | 4.773 |
| C-H | C=[C]OC(C=CC(=O)O)CC#N + [H] | 4.750 |
| C-O | C=COC(C=C[C]=O)CC#N + [OH] | 4.740 |
| C-C | [CH]=CC(CC#N)OC=C + O=[C]O | 4.534 |
| C-O | [CH]=C + N#CCC([O])C=CC(=O)O | 4.411 |
| C-C | C=CO[CH]CC#N + [CH]=CC(=O)O | 4.322 |
| C-H | C=COC([CH]C#N)C=CC(=O)O + [H] | 4.083 |
| C-H | C=CO[C](C=CC(=O)O)CC#N + [H] | 3.532 |
| C-C | C=CO[CH]C=CC(=O)O + [CH2]C#N | 2.711 |
| C-O | C=C[O] + N#CC[CH]C=CC(=O)O | 2.185 |

### N#CNC(=O)c1ccccn1

| bond | radicals formed | bond dissociation enthalpy (eV) |
| --- | --- | --- |
| C-N | [C]#N + [NH]C(=O)c1ccccn1 | 5.323 |
| C-H | N#CNC(=O)c1[c]cccn1 + [H] | 5.027 |
| C-H | N#CNC(=O)c1cc[c]cn1 + [H] | 4.954 |
| C-H | N#CNC(=O)c1c[c]ccn1 + [H] | 4.896 |
| C-H | N#CNC(=O)c1ccc[c]n1 + [H] | 4.730 |
| N-H | N#C[N]C(=O)c1ccccn1 + [H] | 4.591 |
| C-C | N#CN[C]=O + [c]1ccccn1 | 4.530 |
| C-N | N#C[NH] + O=[C]c1ccccn1 | 3.910 |

### Cc1ccc(C2CC2)nn1

| bond | radicals formed | bond dissociation enthalpy (eV) |
| --- | --- | --- |
| C-C | Cc1cc[c]nn1 + [CH]1CC1 | 4.851 |
| C-H | Cc1c[c]c(C2CC2)nn1 + [H] | 4.802 |
| C-H | Cc1[c]cc(C2CC2)nn1 + [H] | 4.784 |
| C-H | Cc1ccc(C2[CH]C2)nn1 + [H] | 4.754 |
| C-C | [CH3] + [c]1ccc(C2CC2)nn1 | 4.410 |
| C-H | Cc1ccc([C]2CC2)nn1 + [H] | 4.400 |
| C-H | [CH2]c1ccc(C2CC2)nn1 + [H] | 3.956 |